# Enthalpies of isomers (computed, isolated molecules, 298.15 K)

## C4H9NO2 (±0.17 kcal/mol)

isomer: ΔH relative to the lowest isomer listed (kcal/mol)
- O/C=N/CCCO: 0.0
- O/C=N\CCCO: 3.0

## C13H18BNO3S (±0.3 kcal/mol)

- C#C[C@H]1[C@@H](B(O)O)CC[C@H]1SCn1cccc1OC: 0.0
- C#C[C@@H]1[C@@H](SCn2cccc2OC)CC[C@@H]1B(O)O: 1.1
- C#C[C@@H]1[C@H](SCn2cccc2OC)CC[C@H]1B(O)O: 1.2
- C#C[C@@H]1[C@@H](B(O)O)CC[C@H]1SCn1cccc1OC: 2.6

## C13H17FO (±0.2 kcal/mol)

- CC(C)(C)/C=C\OCc1ccc(F)cc1: 1.5
- CC(C)(C)/C=C/OCc1ccc(F)cc1: 0.0

## C14H14N6O3 (±0.3 kcal/mol)

- Cc1cc(C(=O)O[C@@]23CO[C@H](C#CC#N)[C@H]2CNCN3)nnn1: 2.0
- Cc1cc(C(=O)O[C@@]23CO[C@@H](C#CC#N)[C@@H]2CNCN3)nnn1: 0.8
- Cc1cc(C(=O)O[C@@]23CO[C@@H](C#CC#N)[C@H]2CNCN3)nnn1: 2.6
- Cc1cc(C(=O)O[C@@]23CO[C@H](C#CC#N)[C@@H]2CNCN3)nnn1: 0.0

## C13H15NO3 (±0.3 kcal/mol)

- CC(=O)NCC(=O)/C=C(\O)c1ccc(C)cc1: 0.0
- CC(=O)NCC(=O)/C=C(/O)c1ccc(C)cc1: 12.5

## C11H18 (±0.2 kcal/mol)

- C1CC[C@@H]2[C@H](C1)CC[C@@H]1C[C@@H]12: 2.8
- C1CC[C@@H]2[C@H](C1)CC[C@@H]1C[C@H]12: 32.9
- C1CC[C@@H]2[C@@H](C1)CC[C@@H]1C[C@@H]12: 0.0

## C2H3Cl2NO (±0.16 kcal/mol)

- O/N=C(\Cl)CCl: 0.0
- O/N=C(/Cl)CCl: 3.1

## C11H22FN3O2S (±0.3 kcal/mol)

- C[C@@]1(F)CC[C@@H](NN)[C@@H]2CNCC[C@]21S(C)(=O)=O: 1.7
- C[C@@]1(F)CC[C@H](NN)[C@@H]2CNCC[C@@]21S(C)(=O)=O: 0.0
- C[C@@]1(F)CC[C@@H](NN)[C@H]2CNCC[C@@]21S(C)(=O)=O: 2.2
- C[C@@]1(F)CC[C@H](NN)[C@@H]2CNCC[C@]21S(C)(=O)=O: 3.1